Bond dissociation enthalpies (computed, isolated molecules, 298.15 K, some bonds left out, ±0.5 kcal/mol):

CC1(CO)COCSC1

| bond | radicals formed | bond dissociation enthalpy (kcal/mol) |
| --- | --- | --- |
| C-C | C[C]1COCSC1 + [CH2]O | 85.1 |
| C-C | methyl radical ([CH3]) + OC[C]1COCSC1 | 88.5 |
| C-H | CC1(CO)CO[CH]SC1 + hydrogen atom ([H]) | 92.5 |
| C-H | CC1(CO)[CH]SCOC1 + hydrogen atom ([H]) | 93.8 |
| C-O | [CH2]C1(C)COCSC1 + hydroxyl radical ([OH]) | 95.1 |
| C-H | CC1([CH]O)COCSC1 + hydrogen atom ([H]) | 95.7 |
| C-H | [CH2]C1(CO)COCSC1 + hydrogen atom ([H]) | 102.2 |
| O-H | CC1(C[O])COCSC1 + hydrogen atom ([H]) | 104.3 |

NC(=O)C1CCc2nocc2C1

| bond | radicals formed | bond dissociation enthalpy (kcal/mol) |
| --- | --- | --- |
| C-C | N[C]=O + [CH]1CCc2nocc2C1 | 86.0 |
| C-H | NC(=O)C1[CH]c2conc2CC1 + hydrogen atom ([H]) | 87.9 |
| C-H | NC(=O)C1C[CH]c2nocc2C1 + hydrogen atom ([H]) | 89.6 |
| C-H | NC(=O)[C]1CCc2nocc2C1 + hydrogen atom ([H]) | 92.7 |
| C-N | amino radical ([NH2]) + O=[C]C1CCc2nocc2C1 | 99.0 |
| C-H | NC(=O)C1[CH]Cc2nocc2C1 + hydrogen atom ([H]) | 99.2 |
| N-H | [NH]C(=O)C1CCc2nocc2C1 + hydrogen atom ([H]) | 112.1 |
| C-H | NC(=O)C1CCc2no[c]c2C1 + hydrogen atom ([H]) | 118.2 |

CS(=O)(=O)CN=C=N

| bond | radicals formed | bond dissociation enthalpy (kcal/mol) |
| --- | --- | --- |
| C-S | C[S](=O)=O + [CH2]N=C=N | 63.7 |
| C-S | methyl radical ([CH3]) + N=C=NC[S](=O)=O | 72.4 |
| C-N | [CH2]S(C)(=O)=O + [N]=C=N | 76.2 |
| N-H | CS(=O)(=O)CN=C=[N] + hydrogen atom ([H]) | 92.6 |
| C-H | CS(=O)(=O)[CH]N=C=N + hydrogen atom ([H]) | 93.2 |
| C-H | [CH2]S(=O)(=O)CN=C=N + hydrogen atom ([H]) | 104.8 |

N#Cc1cc(C=O)no1

| bond | radicals formed | bond dissociation enthalpy (kcal/mol) |
| --- | --- | --- |
| C-H | N#Cc1cc([C]=O)no1 + hydrogen atom ([H]) | 93.5 |
| C-C | N#Cc1c[c]no1 + formyl radical ([CH]=O) | 100.7 |
| C-H | N#Cc1[c]c(C=O)no1 + hydrogen atom ([H]) | 124.1 |
| C-C | [C]#N + O=Cc1c[c]on1 | 133.6 |